**Reaction enthalpies from bond strengths (computed, gas phase, 298.15 K, bond dissociation enthalpies in kJ/mol, from a machine-learned potential, ±2 kJ/mol)**

CC(C)C(=S)CS(C)(=O)=O + hydrogen sulfide (S) -> CC(C)S + CS(=O)(=O)CC=S: ΔH 39.9 kJ/mol
  broken: C-C in CC(C)C(=S)CS(C)(=O)=O 354.4, S-H in hydrogen sulfide (S) 380.5
  formed: C-S in CC(C)S 308.3, C-H in CS(=O)(=O)CC=S 386.7

O=C1C(B(O)O)CCC1C1CO1 + methane (C) -> CC1CCC(B(O)O)C1=O + ethylene oxide (C1CO1): ΔH 25.1 kJ/mol
  broken: C-C in O=C1C(B(O)O)CCC1C1CO1 363.8, C-H in methane (C) 438.0
  formed: C-C in CC1CCC(B(O)O)C1=O 341.9, C-H in ethylene oxide (C1CO1) 434.8